Computed positions (Å) and forces (eV/Å, ±0.009), a distorted molecule. Atoms in the order of the SMILES, hydrogens last

# O=C(O)N(C(F)F)C1CCC1

Energy above the relaxed shape: 4.034 eV

atom	x (Å)	y (Å)	z (Å)	Fx (eV/Å)	Fy (eV/Å)	Fz (eV/Å)
O1	1.866	1.269	-0.747	-2.422	0.453	0.345
C2	0.738	1.602	-0.354	2.396	0.835	0.322
O3	0.403	2.951	-0.183	3.280	-0.383	-1.595
N4	-0.235	0.842	0.148	-2.729	2.029	-0.102
C5	-1.425	1.619	0.605	-1.885	-4.047	0.202
F6	-2.638	1.076	-0.161	3.008	1.495	1.856
F7	-1.663	1.258	1.926	0.026	0.198	-1.591
C8	-0.338	-0.622	0.034	-0.269	8.158	7.677
C9	-0.031	-1.278	-1.026	0.294	-6.463	-16.339
C10	0.639	-2.397	-0.299	-3.560	-2.495	1.700
C11	0.675	-1.364	0.723	4.165	0.161	7.582
H12	1.292	3.302	-0.509	-1.697	0.096	0.629
H13	-1.431	2.696	0.590	0.123	-0.256	-0.678
H14	-1.218	-0.751	0.460	-4.226	-1.282	1.465
H15	0.725	-0.821	-1.796	-1.382	-0.434	1.726
H16	-0.941	-1.705	-1.768	2.054	1.482	1.631
H17	1.523	-2.826	-0.615	1.504	-0.975	-0.753
H18	-0.156	-3.161	0.130	1.633	0.942	-1.529
H19	1.646	-0.850	0.711	-0.308	0.132	-0.187
H20	0.547	-1.616	1.884	-0.005	0.353	-2.360